Calculated positions (Å), relaxed molecules. Atoms in the order of the SMILES, hydrogens last

| atom | x (Å) | y (Å) | z (Å) |
| --- | --- | --- | --- |
| N1 | -3.287 | 1.068 | 0.118 |
| C2 | -2.214 | 0.757 | -0.178 |
| C3 | -0.847 | 0.347 | -0.545 |
| N4 | -0.362 | 1.197 | -1.607 |
| C5 | 0.032 | 0.527 | 0.689 |
| O6 | 1.322 | 0.045 | 0.296 |
| C7 | 2.240 | 0.015 | 1.278 |
| F8 | 1.891 | -0.813 | 2.266 |
| F9 | 2.430 | 1.215 | 1.826 |
| F10 | 3.377 | -0.402 | 0.763 |
| C11 | -0.893 | -1.147 | -0.940 |
| O12 | -0.682 | -1.543 | -2.049 |
| O13 | -1.202 | -1.924 | 0.105 |
| H14 | -0.898 | 1.034 | -2.450 |
| H15 | 0.593 | 0.932 | -1.817 |
| H16 | -0.350 | -0.055 | 1.524 |
| H17 | 0.084 | 1.584 | 0.937 |
| H18 | -1.230 | -2.837 | -0.214 |

SMILES: N#C[C@@](N)(COC(F)(F)F)C(=O)O

| atom | x (Å) | y (Å) | z (Å) |
| --- | --- | --- | --- |
| C1 | 4.258 | -3.101 | -1.376 |
| C2 | 3.510 | -2.013 | -0.646 |
| O3 | 4.069 | -0.989 | -0.296 |
| C4 | 2.076 | -2.292 | -0.398 |
| C5 | 1.180 | -1.466 | 0.181 |
| C6 | 1.420 | -0.123 | 0.671 |
| C7 | 0.484 | 0.647 | 1.256 |
| C8 | -0.948 | 0.300 | 1.531 |
| C9 | -1.897 | 1.154 | 0.720 |
| C10 | -2.878 | 1.924 | 1.339 |
| C11 | -3.758 | 2.696 | 0.585 |
| C12 | -3.664 | 2.704 | -0.801 |
| C13 | -2.683 | 1.942 | -1.428 |
| C14 | -1.805 | 1.176 | -0.673 |
| H15 | 3.795 | -3.282 | -2.347 |
| H16 | 5.294 | -2.808 | -1.509 |
| H17 | 4.203 | -4.034 | -0.814 |
| H18 | 1.729 | -3.264 | -0.728 |
| H19 | 0.170 | -1.848 | 0.274 |
| H20 | 2.416 | 0.270 | 0.543 |
| H21 | 0.775 | 1.648 | 1.554 |
| H22 | -1.145 | -0.753 | 1.331 |
| H23 | -1.153 | 0.461 | 2.591 |
| H24 | -2.956 | 1.918 | 2.419 |
| H25 | -4.514 | 3.288 | 1.082 |
| H26 | -4.345 | 3.303 | -1.388 |
| H27 | -2.601 | 1.947 | -2.507 |
| H28 | -1.034 | 0.595 | -1.164 |

SMILES: CC(=O)/C=C\C=C/Cc1ccccc1

| atom | x (Å) | y (Å) | z (Å) |
| --- | --- | --- | --- |
| N1 | -3.467 | 1.517 | 0.942 |
| C2 | -2.170 | 1.089 | 0.666 |
| C3 | -1.808 | 0.705 | -0.626 |
| C4 | -0.535 | 0.219 | -0.885 |
| C5 | 0.410 | 0.100 | 0.135 |
| C6 | 1.776 | -0.457 | -0.155 |
| C7 | 1.743 | -1.922 | -0.550 |
| O8 | 3.035 | -2.478 | -0.697 |
| N9 | 2.389 | 0.440 | -1.195 |
| O10 | 2.628 | -0.115 | -2.243 |
| C11 | 0.046 | 0.493 | 1.421 |
| C12 | -1.226 | 0.976 | 1.689 |
| H13 | -3.553 | 2.095 | 1.761 |
| H14 | -3.955 | 1.910 | 0.156 |
| H15 | -2.528 | 0.788 | -1.430 |
| H16 | -0.277 | -0.063 | -1.897 |
| H17 | 2.420 | -0.317 | 0.716 |
| H18 | 1.150 | -2.048 | -1.458 |
| H19 | 1.251 | -2.475 | 0.248 |
| H20 | 3.393 | -2.142 | -1.521 |
| H21 | 0.765 | 0.417 | 2.226 |
| H22 | -1.492 | 1.266 | 2.697 |

SMILES: Nc1ccc([C@@H](CO)N=O)cc1